**Effects of one substituent, calculated (isolated molecules, 298.15 K, machine-learned potential, ±1.9 kJ/mol)**

Bond dissociation enthalpy

substituent,molecule,product,bond dissociation enthalpy (kJ/mol)
cyano,N#CC(O)NC(=O)c1ccccc1,N#C[C](O)NC(=O)c1ccccc1 + [H],347.6
H,O=C(NCO)c1ccccc1,O=C(N[CH]O)c1ccccc1 + [H],387.7
methoxy,COC(O)NC(=O)c1ccccc1,CO[C](O)NC(=O)c1ccccc1 + [H],389.0
methylsulfonyl,CS(=O)(=O)C(O)NC(=O)c1ccccc1,CS(=O)(=O)[C](O)NC(=O)c1ccccc1 + [H],371.2
fluoro,O=C(NC(O)F)c1ccccc1,O=C(N[C](O)F)c1ccccc1 + [H],407.1
methyl,CC(O)NC(=O)c1ccccc1,C[C](O)NC(=O)c1ccccc1 + [H],384.5
cyclopropyl,O=C(NC(O)C1CC1)c1ccccc1,O=C(N[C](O)C1CC1)c1ccccc1 + [H],381.3
amino,NC(O)NC(=O)c1ccccc1,N[C](O)NC(=O)c1ccccc1 + [H],386.3
formyl,O=CC(O)NC(=O)c1ccccc1,O=C[C](O)NC(=O)c1ccccc1 + [H],306.0
phenyl,O=C(NC(O)c1ccccc1)c1ccccc1,O=C(N[C](O)c1ccccc1)c1ccccc1 + [H],338.8
carbamoyl,NC(=O)C(O)NC(=O)c1ccccc1,NC(=O)[C](O)NC(=O)c1ccccc1 + [H],339.6
acetoxy,CC(=O)OC(O)NC(=O)c1ccccc1,CC(=O)O[C](O)NC(=O)c1ccccc1 + [H],411.3
trifluoromethyl,O=C(NC(O)C(F)(F)F)c1ccccc1,O=C(N[C](O)C(F)(F)F)c1ccccc1 + [H],383.8
benzyl,O=C(NC(O)Cc1ccccc1)c1ccccc1,O=C(N[C](O)Cc1ccccc1)c1ccccc1 + [H],385.1
mercapto,O=C(NC(O)S)c1ccccc1,O=C(N[C](O)S)c1ccccc1 + [H],369.3
methylthio,CSC(O)NC(=O)c1ccccc1,CS[C](O)NC(=O)c1ccccc1 + [H],367.1
dimethylamino,CN(C)C(O)NC(=O)c1ccccc1,CN(C)[C](O)NC(=O)c1ccccc1 + [H],384.7
ethyl,CCC(O)NC(=O)c1ccccc1,CC[C](O)NC(=O)c1ccccc1 + [H],385.4
chloro,O=C(NC(O)Cl)c1ccccc1,O=C(N[C](O)Cl)c1ccccc1 + [H],389.3
hydroxymethyl,O=C(NC(O)CO)c1ccccc1,O=C(N[C](O)CO)c1ccccc1 + [H],392.4

substituent,molecule,product,bond dissociation enthalpy (kJ/mol)
methoxy,COCC(C)(O)O,COC[C](C)O + [OH],414.8
acetyl,CC(=O)CC(C)(O)O,C[C](O)CC(C)=O + [OH],416.6
H,CC(C)(O)O,C[C](C)O + [OH],421.1
2-hydroxyethyl,CC(O)(O)CCCO,C[C](O)CCCO + [OH],421.1
methoxycarbonyl,COC(=O)CC(C)(O)O,COC(=O)C[C](C)O + [OH],417.0
cyclopropyl,CC(O)(O)CC1CC1,C[C](O)CC1CC1 + [OH],419.0
4-methylphenyl,Cc1ccc(CC(C)(O)O)cc1,C[C](O)Cc1ccc(C)cc1 + [OH],419.9

Proton affinity

substituent,molecule,product,proton affinity (kJ/mol)
nitro,O=C(CBr)C[N+](=O)[O-],O=[N+]([O-])CC(=[OH+])CBr,776.5
ethynyl,C#CCC(=O)CBr,C#CCC(=[OH+])CBr,792.6
cyano,N#CCC(=O)CBr,N#CCC(=[OH+])CBr,751.8
ethyl,CCCC(=O)CBr,CCCC(=[OH+])CBr,821.5
methoxy,COCC(=O)CBr,COCC(=[OH+])CBr,825.5
carboxy,O=C(O)CC(=O)CBr,O=C(O)CC(=[OH+])CBr,831.5
4-cyanophenyl,N#Cc1ccc(CC(=O)CBr)cc1,N#Cc1ccc(CC(=[OH+])CBr)cc1,799.3
tert-butyl,CC(C)(C)CC(=O)CBr,CC(C)(C)CC(=[OH+])CBr,834.3
formyl,O=CCC(=O)CBr,O=CCC(=[OH+])CBr,820.9
methylsulfonyl,CS(=O)(=O)CC(=O)CBr,CS(=O)(=O)CC(=[OH+])CBr,804.9
phenyl,O=C(CBr)Cc1ccccc1,[OH+]=C(CBr)Cc1ccccc1,831.9
mercapto,O=C(CS)CBr,[OH+]=C(CS)CBr,807.7
cyclopropyl,O=C(CBr)CC1CC1,[OH+]=C(CBr)CC1CC1,828.7
fluoro,O=C(CF)CBr,[OH+]=C(CF)CBr,775.9
methyl,CCC(=O)CBr,CCC(=[OH+])CBr,807.1
bromo,O=C(CBr)CBr,[OH+]=C(CBr)CBr,787.7
chloro,O=C(CCl)CBr,[OH+]=C(CCl)CBr,785.1
H,CC(=O)CBr,CC(=[OH+])CBr,808.2
isopropyl,CC(C)CC(=O)CBr,CC(C)CC(=[OH+])CBr,826.8
hydroxymethyl,O=C(CBr)CCO,OCCC(=[OH+])CBr,845.8